A molecule relaxed and distorted: computed positions (Å); atoms in the order of the SMILES, hydrogens last

**C#CC[C@H](C=C)OC/C=C\NC(C)=O**

Relaxed:
atom x y z
C1 -2.31 -1.10 1.72
C2 -2.22 -0.95 0.53
C3 -2.09 -0.72 -0.91
C4 -1.47 0.65 -1.20
C5 -1.48 0.92 -2.68
C6 -0.39 0.92 -3.44
O7 -0.16 0.62 -0.66
C8 0.34 1.92 -0.34
C9 1.72 1.81 0.20
C10 2.21 0.82 0.95
N11 1.50 -0.31 1.34
C12 2.07 -1.28 2.13
C13 1.20 -2.49 2.37
O14 3.19 -1.18 2.59
H15 -2.41 -1.25 2.77
H16 -1.46 -1.48 -1.36
H17 -3.07 -0.78 -1.38
H18 -2.06 1.42 -0.69
H19 -2.45 1.12 -3.12
H20 -0.45 1.10 -4.51
H21 0.59 0.73 -3.02
H22 0.33 2.55 -1.24
H23 -0.34 2.38 0.39
H24 2.39 2.64 -0.02
H25 3.22 0.83 1.33
H26 0.58 -0.45 0.95
H27 0.17 -2.35 2.03
H28 1.64 -3.34 1.84
H29 1.22 -2.72 3.43

1.71 eV higher:
atom x y z
C1 -2.24 -1.07 1.78
C2 -2.25 -0.87 0.54
C3 -2.08 -0.72 -0.88
C4 -1.50 0.67 -1.21
C5 -1.43 0.91 -2.69
C6 -0.37 0.96 -3.44
O7 -0.20 0.61 -0.63
C8 0.34 1.93 -0.29
C9 1.66 1.90 0.21
C10 2.15 0.80 1.01
N11 1.51 -0.30 1.34
C12 2.07 -1.31 2.13
C13 1.18 -2.48 2.41
O14 3.23 -1.15 2.59
H15 -2.43 -1.23 2.74
H16 -1.45 -1.48 -1.40
H17 -3.13 -0.82 -1.39
H18 -2.03 1.43 -0.70
H19 -2.48 1.13 -3.16
H20 -0.46 1.07 -4.51
H21 0.53 0.71 -3.02
H22 0.29 2.52 -1.22
H23 -0.29 2.40 0.38
H24 2.39 2.64 -0.02
H25 3.23 0.84 1.29
H26 0.53 -0.43 0.98
H27 0.15 -2.26 2.03
H28 1.55 -3.36 1.79
H29 1.23 -2.71 3.39